Calculated enthalpies of homolysis (isolated molecules, 298.15 K, from a machine-learned potential, ±0.5 kcal/mol):

**CS(=O)(=O)C=CCN**

bond: radicals formed, enthalpy of homolysis (kcal/mol)
C-H: CS(=O)(=O)[C]=CCN + [H] (hydrogen atom), 112.1
C-H: CS(=O)(=O)C=[C]CN + [H] (hydrogen atom), 107.9
C-H: [CH2]S(=O)(=O)C=CCN + [H] (hydrogen atom), 104.3
N-H: CS(=O)(=O)C=CC[NH] + [H] (hydrogen atom), 100.5
C-C: [CH]=CS(C)(=O)=O + [CH2]N, 95.5
C-S: C[S](=O)=O + [CH]=CCN, 82.6
C-H: CS(=O)(=O)C=C[CH]N + [H] (hydrogen atom), 75.3
C-N: [CH2]C=CS(C)(=O)=O + [NH2] (amino radical), 72.2
C-S: [CH3] (methyl radical) + NCC=C[S](=O)=O, 72.0

**CS(=O)(=O)C=CCS**

C-H: CS(=O)(=O)[C]=CCS + [H] (hydrogen atom), 111.6
C-H: CS(=O)(=O)C=[C]CS + [H] (hydrogen atom), 106.9
C-H: [CH2]S(=O)(=O)C=CCS + [H] (hydrogen atom), 104.1
C-C: [CH]=CS(C)(=O)=O + [CH2]S, 95.3
S-H: CS(=O)(=O)C=CC[S] + [H] (hydrogen atom), 87.7
C-H: CS(=O)(=O)C=C[CH]S + [H] (hydrogen atom), 81.2
C-S: C[S](=O)=O + [CH]=CCS, 81.1
C-S: [CH3] (methyl radical) + O=[S](=O)C=CCS, 72.0
C-S: [CH2]C=CS(C)(=O)=O + [SH] (sulfanyl radical), 60.0

**CS(=O)(=O)C=CCS(C)(=O)=O**

C-H: CS(=O)(=O)[C]=CCS(C)(=O)=O + [H] (hydrogen atom), 110.4
C-H: CS(=O)(=O)C=[C]CS(C)(=O)=O + [H] (hydrogen atom), 107.6
C-H: [CH2]S(=O)(=O)CC=CS(C)(=O)=O + [H] (hydrogen atom), 104.8
C-C: [CH]=CS(C)(=O)=O + [CH2]S(C)(=O)=O, 104.1
C-H: [CH2]S(=O)(=O)C=CCS(C)(=O)=O + [H] (hydrogen atom), 104.0
C-H: CS(=O)(=O)[CH]C=CS(C)(=O)=O + [H] (hydrogen atom), 89.4
C-S: C[S](=O)=O + [CH]=CCS(C)(=O)=O, 80.4
C-S: [CH3] (methyl radical) + CS(=O)(=O)CC=C[S](=O)=O, 72.9
C-S: CS(=O)(=O)C=CC[S](=O)=O + [CH3] (methyl radical), 72.9
C-S: [CH2]C=CS(C)(=O)=O + C[S](=O)=O, 56.8

**CS(=O)(=O)CC=CC#N**

C-C: [CH]=CCS(C)(=O)=O + [C]#N, 132.4
C-H: CS(=O)(=O)C[C]=CC#N + [H] (hydrogen atom), 112.5
C-H: CS(=O)(=O)CC=[C]C#N + [H] (hydrogen atom), 108.4
C-C: [CH2]S(C)(=O)=O + [CH]=CC#N, 107.2
C-H: [CH2]S(=O)(=O)CC=CC#N + [H] (hydrogen atom), 104.6
C-H: CS(=O)(=O)[CH]C=CC#N + [H] (hydrogen atom), 86.9
C-S: [CH3] (methyl radical) + N#CC=CC[S](=O)=O, 73.7
C-S: C[S](=O)=O + [CH2]C=CC#N, 54.8

**CS(=O)(=O)CC=CC(F)(F)F**

C-F: CS(=O)(=O)CC=C[C](F)F + [F] (fluorine atom), 115.0
C-H: CS(=O)(=O)CC=[C]C(F)(F)F + [H] (hydrogen atom), 114.0
C-H: CS(=O)(=O)C[C]=CC(F)(F)F + [H] (hydrogen atom), 110.2
C-C: [CH]=CCS(C)(=O)=O + F[C](F)F, 108.6
C-C: [CH2]S(C)(=O)=O + [CH]=CC(F)(F)F, 105.1
C-H: [CH2]S(=O)(=O)CC=CC(F)(F)F + [H] (hydrogen atom), 104.7
C-H: CS(=O)(=O)[CH]C=CC(F)(F)F + [H] (hydrogen atom), 89.0
C-S: [CH3] (methyl radical) + O=[S](=O)CC=CC(F)(F)F, 73.0
C-S: C[S](=O)=O + [CH2]C=CC(F)(F)F, 56.9

**CS(=O)(=O)CC=CCC#N**

C-H: CS(=O)(=O)CC=[C]CC#N + [H] (hydrogen atom), 110.5
C-H: CS(=O)(=O)C[C]=CCC#N + [H] (hydrogen atom), 109.9
C-H: [CH2]S(=O)(=O)CC=CCC#N + [H] (hydrogen atom), 104.9
C-C: [CH2]S(C)(=O)=O + [CH]=CCC#N, 104.9
C-C: [CH2]C=CCS(C)(=O)=O + [C]#N, 104.2
C-C: [CH]=CCS(C)(=O)=O + [CH2]C#N, 93.5
C-H: CS(=O)(=O)[CH]C=CCC#N + [H] (hydrogen atom), 88.7
C-H: CS(=O)(=O)CC=C[CH]C#N + [H] (hydrogen atom), 82.4
C-S: [CH3] (methyl radical) + N#CCC=CC[S](=O)=O, 72.4
C-S: C[S](=O)=O + [CH2]C=CCC#N, 57.4

**CS(=O)(=O)CC=CCC(=O)O**

C-H: CS(=O)(=O)C[C]=CCC(=O)O + [H] (hydrogen atom), 110.5
O-H: CS(=O)(=O)CC=CCC([O])=O + [H] (hydrogen atom), 110.5
C-H: CS(=O)(=O)CC=[C]CC(=O)O + [H] (hydrogen atom), 110.0
C-O: CS(=O)(=O)CC=CC[C]=O + [OH] (hydroxyl radical), 109.9
C-C: [CH2]S(C)(=O)=O + [CH]=CCC(=O)O, 106.1
C-H: [CH2]S(=O)(=O)CC=CCC(=O)O + [H] (hydrogen atom), 104.3
C-C: [CH]=CCS(C)(=O)=O + [CH2]C(=O)O, 98.5
C-H: CS(=O)(=O)[CH]C=CCC(=O)O + [H] (hydrogen atom), 89.2
C-H: CS(=O)(=O)CC=C[CH]C(=O)O + [H] (hydrogen atom), 82.5
C-C: [CH2]C=CCS(C)(=O)=O + O=[C]O, 78.3
C-S: [CH3] (methyl radical) + O=C(O)CC=CC[S](=O)=O, 73.3
C-S: C[S](=O)=O + [CH2]C=CCC(=O)O, 59.4

**CS(=O)(=O)CC=CCN**

C-H: CS(=O)(=O)CC=[C]CN + [H] (hydrogen atom), 108.4
C-H: CS(=O)(=O)C[C]=CCN + [H] (hydrogen atom), 108.1
C-C: [CH2]S(C)(=O)=O + [CH]=CCN, 105.2
C-H: [CH2]S(=O)(=O)CC=CCN + [H] (hydrogen atom), 104.5
N-H: CS(=O)(=O)CC=CC[NH] + [H] (hydrogen atom), 100.3
C-C: [CH]=CCS(C)(=O)=O + [CH2]N, 94.5
C-H: CS(=O)(=O)[CH]C=CCN + [H] (hydrogen atom), 87.6
C-H: CS(=O)(=O)CC=C[CH]N + [H] (hydrogen atom), 76.2
C-S: [CH3] (methyl radical) + NCC=CC[S](=O)=O, 72.2
C-N: [CH2]C=CCS(C)(=O)=O + [NH2] (amino radical), 70.8
C-S: C[S](=O)=O + [CH2]C=CCN, 58.6